# Bonds broken and formed, computed (gas phase, 298.15 K, bond dissociation enthalpies in kcal/mol, machine-learned potential, ±0.5 kcal/mol)

CC(=O)Nc1cnsn1 + chlorine, ClCl -> O=C(CCl)Nc1cnsn1 + hydrogen chloride, Cl: ΔH -26.0 kcal/mol
  broken: C-H in CC(=O)Nc1cnsn1 98.0, Cl-Cl in chlorine, ClCl 57.8
  formed: C-Cl in O=C(CCl)Nc1cnsn1 78.8, H-Cl in hydrogen chloride, Cl 103.0